## Bond strengths, computed (gas phase, 298.15 K, from a machine-learned potential, ±0.4 kcal/mol)

### CC1CCCS1

{"bond": "C-C", "radicals_formed": "[CH3] + [CH]1CCCS1", "bond_dissociation_enthalpy_kcal_per_mol": 81.5}
{"bond": "C-H", "radicals_formed": "[CH2]C1CCCS1 + [H]", "bond_dissociation_enthalpy_kcal_per_mol": 100.7}
{"bond": "C-H", "radicals_formed": "C[C]1CCCS1 + [H]", "bond_dissociation_enthalpy_kcal_per_mol": 90.6}
{"bond": "C-H", "radicals_formed": "CC1[CH]CCS1 + [H]", "bond_dissociation_enthalpy_kcal_per_mol": 98.7}
{"bond": "C-H", "radicals_formed": "CC1C[CH]CS1 + [H]", "bond_dissociation_enthalpy_kcal_per_mol": 98.4}
{"bond": "C-H", "radicals_formed": "CC1CC[CH]S1 + [H]", "bond_dissociation_enthalpy_kcal_per_mol": 91.2}

### CC1CCNC(C)C1

{"bond": "C-C", "radicals_formed": "[CH3] + CC1C[CH]CCN1", "bond_dissociation_enthalpy_kcal_per_mol": 89.8}
{"bond": "C-C", "radicals_formed": "CC1C[CH]NCC1 + [CH3]", "bond_dissociation_enthalpy_kcal_per_mol": 83.7}
{"bond": "C-H", "radicals_formed": "[CH2]C1CCNC(C)C1 + [H]", "bond_dissociation_enthalpy_kcal_per_mol": 101.8}
{"bond": "C-H", "radicals_formed": "C[C]1CCNC(C)C1 + [H]", "bond_dissociation_enthalpy_kcal_per_mol": 97.2}
{"bond": "C-H", "radicals_formed": "CC1[CH]CNC(C)C1 + [H]", "bond_dissociation_enthalpy_kcal_per_mol": 100.6}
{"bond": "C-H", "radicals_formed": "CC1C[CH]NC(C)C1 + [H]", "bond_dissociation_enthalpy_kcal_per_mol": 91.9}
{"bond": "N-H", "radicals_formed": "CC1CC[N]C(C)C1 + [H]", "bond_dissociation_enthalpy_kcal_per_mol": 95.4}
{"bond": "C-H", "radicals_formed": "C[C]1CC(C)CCN1 + [H]", "bond_dissociation_enthalpy_kcal_per_mol": 91.2}
{"bond": "C-H", "radicals_formed": "[CH2]C1CC(C)CCN1 + [H]", "bond_dissociation_enthalpy_kcal_per_mol": 102.2}
{"bond": "C-H", "radicals_formed": "CC1[CH]C(C)NCC1 + [H]", "bond_dissociation_enthalpy_kcal_per_mol": 100.9}

### CC1CCNCN1

{"bond": "C-C", "radicals_formed": "[CH3] + [CH]1CCNCN1", "bond_dissociation_enthalpy_kcal_per_mol": 84.0}
{"bond": "C-H", "radicals_formed": "[CH2]C1CCNCN1 + [H]", "bond_dissociation_enthalpy_kcal_per_mol": 102.1}
{"bond": "C-H", "radicals_formed": "C[C]1CCNCN1 + [H]", "bond_dissociation_enthalpy_kcal_per_mol": 91.3}
{"bond": "C-H", "radicals_formed": "CC1[CH]CNCN1 + [H]", "bond_dissociation_enthalpy_kcal_per_mol": 100.7}
{"bond": "C-H", "radicals_formed": "CC1C[CH]NCN1 + [H]", "bond_dissociation_enthalpy_kcal_per_mol": 92.3}
{"bond": "N-H", "radicals_formed": "CC1CC[N]CN1 + [H]", "bond_dissociation_enthalpy_kcal_per_mol": 96.1}
{"bond": "C-H", "radicals_formed": "CC1CCN[CH]N1 + [H]", "bond_dissociation_enthalpy_kcal_per_mol": 90.8}
{"bond": "N-H", "radicals_formed": "CC1CCNC[N]1 + [H]", "bond_dissociation_enthalpy_kcal_per_mol": 96.0}

### CC1CCOC(C)C1

{"bond": "C-C", "radicals_formed": "[CH3] + CC1C[CH]CCO1", "bond_dissociation_enthalpy_kcal_per_mol": 89.4}
{"bond": "C-C", "radicals_formed": "CC1C[CH]OCC1 + [CH3]", "bond_dissociation_enthalpy_kcal_per_mol": 88.6}
{"bond": "C-H", "radicals_formed": "[CH2]C1CCOC(C)C1 + [H]", "bond_dissociation_enthalpy_kcal_per_mol": 101.9}
{"bond": "C-H", "radicals_formed": "C[C]1CCOC(C)C1 + [H]", "bond_dissociation_enthalpy_kcal_per_mol": 97.3}
{"bond": "C-H", "radicals_formed": "CC1[CH]COC(C)C1 + [H]", "bond_dissociation_enthalpy_kcal_per_mol": 100.6}
{"bond": "C-H", "radicals_formed": "CC1C[CH]OC(C)C1 + [H]", "bond_dissociation_enthalpy_kcal_per_mol": 96.0}
{"bond": "C-H", "radicals_formed": "C[C]1CC(C)CCO1 + [H]", "bond_dissociation_enthalpy_kcal_per_mol": 94.9}
{"bond": "C-H", "radicals_formed": "[CH2]C1CC(C)CCO1 + [H]", "bond_dissociation_enthalpy_kcal_per_mol": 102.8}
{"bond": "C-H", "radicals_formed": "CC1[CH]C(C)OCC1 + [H]", "bond_dissociation_enthalpy_kcal_per_mol": 100.8}

### CC1CCOCN1

{"bond": "C-C", "radicals_formed": "[CH3] + [CH]1CCOCN1", "bond_dissociation_enthalpy_kcal_per_mol": 86.9}
{"bond": "C-H", "radicals_formed": "[CH2]C1CCOCN1 + [H]", "bond_dissociation_enthalpy_kcal_per_mol": 102.1}
{"bond": "C-H", "radicals_formed": "C[C]1CCOCN1 + [H]", "bond_dissociation_enthalpy_kcal_per_mol": 94.2}
{"bond": "C-H", "radicals_formed": "CC1[CH]COCN1 + [H]", "bond_dissociation_enthalpy_kcal_per_mol": 101.3}
{"bond": "C-H", "radicals_formed": "CC1C[CH]OCN1 + [H]", "bond_dissociation_enthalpy_kcal_per_mol": 95.8}
{"bond": "C-H", "radicals_formed": "CC1CCO[CH]N1 + [H]", "bond_dissociation_enthalpy_kcal_per_mol": 94.6}
{"bond": "N-H", "radicals_formed": "CC1CCOC[N]1 + [H]", "bond_dissociation_enthalpy_kcal_per_mol": 99.0}

### CC1CCSC1Cl

{"bond": "C-C", "radicals_formed": "[CH3] + ClC1[CH]CCS1", "bond_dissociation_enthalpy_kcal_per_mol": 88.7}
{"bond": "C-Cl", "radicals_formed": "CC1[CH]SCC1 + [Cl]", "bond_dissociation_enthalpy_kcal_per_mol": 76.1}
{"bond": "C-H", "radicals_formed": "[CH2]C1CCSC1Cl + [H]", "bond_dissociation_enthalpy_kcal_per_mol": 102.1}
{"bond": "C-H", "radicals_formed": "C[C]1CCSC1Cl + [H]", "bond_dissociation_enthalpy_kcal_per_mol": 94.7}
{"bond": "C-H", "radicals_formed": "CC1[CH]CSC1Cl + [H]", "bond_dissociation_enthalpy_kcal_per_mol": 98.9}
{"bond": "C-H", "radicals_formed": "CC1C[CH]SC1Cl + [H]", "bond_dissociation_enthalpy_kcal_per_mol": 92.1}
{"bond": "C-H", "radicals_formed": "CC1CCS[C]1Cl + [H]", "bond_dissociation_enthalpy_kcal_per_mol": 91.4}

### CC1CCSCC1

{"bond": "C-C", "radicals_formed": "[CH3] + [CH]1CCSCC1", "bond_dissociation_enthalpy_kcal_per_mol": 89.4}
{"bond": "C-H", "radicals_formed": "[CH2]C1CCSCC1 + [H]", "bond_dissociation_enthalpy_kcal_per_mol": 101.8}
{"bond": "C-H", "radicals_formed": "C[C]1CCSCC1 + [H]", "bond_dissociation_enthalpy_kcal_per_mol": 97.4}
{"bond": "C-H", "radicals_formed": "CC1[CH]CSCC1 + [H]", "bond_dissociation_enthalpy_kcal_per_mol": 98.4}
{"bond": "C-H", "radicals_formed": "CC1C[CH]SCC1 + [H]", "bond_dissociation_enthalpy_kcal_per_mol": 93.3}

### CC1CNC(C#N)O1

{"bond": "C-C", "radicals_formed": "[CH3] + N#CC1NC[CH]O1", "bond_dissociation_enthalpy_kcal_per_mol": 88.6}
{"bond": "C-C", "radicals_formed": "CC1CN[CH]O1 + [C]#N", "bond_dissociation_enthalpy_kcal_per_mol": 110.9}
{"bond": "C-H", "radicals_formed": "[CH2]C1CNC(C#N)O1 + [H]", "bond_dissociation_enthalpy_kcal_per_mol": 102.8}
{"bond": "C-H", "radicals_formed": "C[C]1CNC(C#N)O1 + [H]", "bond_dissociation_enthalpy_kcal_per_mol": 94.8}
{"bond": "C-H", "radicals_formed": "CC1[CH]NC(C#N)O1 + [H]", "bond_dissociation_enthalpy_kcal_per_mol": 95.8}
{"bond": "N-H", "radicals_formed": "CC1C[N]C(C#N)O1 + [H]", "bond_dissociation_enthalpy_kcal_per_mol": 95.0}
{"bond": "C-H", "radicals_formed": "CC1CN[C](C#N)O1 + [H]", "bond_dissociation_enthalpy_kcal_per_mol": 84.5}